# Calculated bonds broken and formed (isolated molecules, 298.15 K, bond dissociation enthalpies in kJ/mol, ±2 kJ/mol)

ON=CC1CSCN1 + hydrogen fluoride, F → ON=CF + C1CSCN1; broken C-C in ON=CC1CSCN1 379.5, F-H in hydrogen fluoride, F 570.3; formed C-F in ON=CF 499.8, C-H in C1CSCN1 393.9; ΔH 949.8 - 893.7 = 56.1 kJ/mol